Relaxed molecules: computed positions (bohr); atoms in the order of the SMILES, hydrogens last

26
C10H15N
C 6.745 3.039 2.088
C 5.357 1.060 2.791
C 4.142 -0.764 1.007
C 1.233 -0.787 1.212
C 0.164 -2.923 -0.311
C -1.599 -2.646 -2.092
C -2.839 -0.180 -2.712
C -5.696 -0.293 -2.117
N -6.351 -0.755 0.510
C -1.625 1.978 -1.342
C 0.137 1.711 0.440
H 7.577 4.299 3.461
H 7.083 3.441 0.111
H 5.050 0.717 4.791
H 4.671 -0.316 -0.937
H 4.824 -2.673 1.409
H 0.783 -1.116 3.211
H 0.939 -4.786 0.057
H -2.245 -4.292 -3.127
H -2.688 0.152 -4.753
H -6.552 -1.776 -3.266
H -6.561 1.489 -2.693
H -5.574 -2.406 1.088
H -5.580 0.603 1.616
H -2.295 3.858 -1.814
H 0.898 3.370 1.368

Bonds of each atom but hydrogen, with their lengths:
C1: C2 2.517, H12 2.041, H13 2.046
C2: C1 2.517, C3 2.826, H14 2.052
C3: C2 2.826, C4 2.916, H15 2.064, H16 2.067
C4: C3 2.916, C5 2.833, C11 2.835, H17 2.075
C5: C4 2.833, C6 2.521, H18 2.051
C6: C5 2.521, C7 2.829, H19 2.049
C7: C6 2.829, C8 2.920, C10 2.830, H20 2.073
C8: C7 2.920, N9 2.747, H21 2.062, H22 2.063
N9: C8 2.747, H23 1.914, H24 1.914
C10: C7 2.830, C11 2.520, H25 2.051
C11: C4 2.835, C10 2.520, H26 2.048

Double bonds: C1=C2, C5=C6, C10=C11

SMILES: C=CC[C@@H]1C=C[C@@H](CN)C=C1

---

19
C8H8O3
C 1.014 6.155 -1.612
C -0.724 4.850 -0.929
C -2.799 3.304 0.021
C -3.416 4.103 2.730
O -5.536 4.407 3.486
C -2.213 0.518 0.083
C 0.071 -0.422 -0.366
O 0.429 -2.995 -0.234
C 2.832 -3.854 -0.626
C 2.884 -6.677 -0.484
O 4.598 -2.495 -1.030
H 2.532 7.300 -2.251
H -4.501 3.630 -1.097
H -1.754 4.315 3.970
H -3.756 -0.728 0.579
H 1.712 0.678 -0.868
H 2.029 -7.305 1.275
H 1.772 -7.454 -2.030
H 4.821 -7.329 -0.619

Bonds of each atom but hydrogen, with their lengths:
C1: C2 2.278, H12 2.006
C2: C1 2.278, C3 2.756
C3: C2 2.756, C4 2.891, C6 2.848, H13 2.062
C4: C3 2.891, O5 2.271, H14 2.084
O5: C4 2.271
C6: C3 2.848, C7 2.510, H15 2.044
C7: C6 2.510, O8 2.601, H16 2.038
O8: C7 2.601, C9 2.582
C9: O8 2.582, C10 2.827, O11 2.265
C10: C9 2.827, H17 2.054, H18 2.057, H19 2.048
O11: C9 2.265

Double bonds: C4=O5, C6=C7, C9=O11
Triple bond: C1#C2

SMILES: C#C[C@H](C=O)/C=C/OC(C)=O

---

14
C4H7FO2
F -0.247 4.696 0.387
C 1.049 2.593 -0.490
C 0.180 0.270 0.916
C 1.608 -2.080 -0.017
O -0.285 -3.871 -0.675
O -2.280 -2.273 -1.695
C -2.538 -0.454 0.259
H 0.660 2.405 -2.507
H 3.061 2.940 -0.215
H 0.407 0.569 2.939
H 2.764 -2.975 1.426
H 2.767 -1.640 -1.670
H -3.624 1.104 -0.528
H -3.526 -1.280 1.868

Bonds of each atom but hydrogen, with their lengths:
F1: C2 2.621
C2: F1 2.621, C3 2.851, H8 2.063, H9 2.060
C3: C2 2.851, C4 2.904, C7 2.888, H10 2.058
C4: C3 2.904, O5 2.688, H11 2.054, H12 2.066
O5: C4 2.688, O6 2.752
O6: O5 2.752, C7 2.682
C7: C3 2.888, O6 2.682, H13 2.056, H14 2.061

SMILES: FCC1COOC1

---

29
C9H16O4
C -6.516 -0.748 4.927
C -6.023 -1.168 2.174
O -7.630 -1.289 0.551
O -3.545 -1.383 1.689
C -2.922 -1.645 -0.945
O -3.898 -3.873 -1.927
C -0.072 -1.776 -1.177
O 0.858 -4.022 -0.075
C 1.250 0.445 0.051
C 4.071 0.465 -0.477
C 4.748 1.336 -3.192
C 5.219 4.025 -2.153
C 5.387 2.877 0.529
H -5.354 -2.010 6.052
H -5.996 1.186 5.405
H -8.506 -1.037 5.318
H -3.680 0.008 -1.921
H -5.712 -3.693 -1.920
H 0.312 -1.771 -3.216
H -0.194 -5.379 -0.668
H 0.920 0.353 2.084
H 0.394 2.198 -0.638
H 4.885 -1.325 0.120
H 6.487 0.462 -3.858
H 3.302 1.116 -4.641
H 6.869 5.030 -2.854
H 3.572 5.237 -2.370
H 7.336 2.509 1.077
H 4.439 3.879 2.057

Bonds of each atom but hydrogen, with their lengths:
C1: C2 2.828, H14 2.051, H15 2.059, H16 2.049
C2: C1 2.828, O3 2.287, O4 2.534
O3: C2 2.287
O4: C2 2.534, C5 2.719
C5: O4 2.719, O6 2.623, C7 2.862, H17 2.064
O6: C5 2.623, H18 1.823
C7: C5 2.862, O8 2.669, C9 2.862, H19 2.075
O8: C7 2.669, H20 1.817
C9: C7 2.862, C10 2.870, H21 2.062, H22 2.069
C10: C9 2.870, C11 2.931, C13 2.926, H23 2.055
C11: C10 2.931, C12 2.921, H24 2.057, H25 2.059
C12: C11 2.921, C13 2.922, H26 2.055, H27 2.056
C13: C10 2.926, C12 2.922, H28 2.058, H29 2.059

Double bond: C2=O3

SMILES: CC(=O)O[C@H](O)[C@H](O)CC1CCC1

---

19
C10H8O
C -3.188 -8.847 -1.900
C -1.876 -6.987 -1.986
C -0.336 -4.694 -2.097
C -1.918 -2.339 -1.773
C -1.517 -0.672 -0.002
C -1.111 0.987 1.803
C 0.549 3.150 1.591
C 1.103 5.041 3.249
C 2.864 6.660 1.994
C 3.243 5.627 -0.319
O 1.849 3.486 -0.601
H -4.335 -10.489 -1.817
H 1.117 -4.756 -0.641
H 0.625 -4.625 -3.921
H -3.452 -2.059 -3.101
H -2.070 0.770 3.597
H 0.341 5.245 5.122
H 3.725 8.353 2.712
H 4.386 6.152 -1.910

Bonds of each atom but hydrogen, with their lengths:
C1: C2 2.278, H12 2.005
C2: C1 2.278, C3 2.764
C3: C2 2.764, C4 2.855, H13 2.058, H14 2.063
C4: C3 2.855, C5 2.465, H15 2.048
C5: C4 2.465, C6 2.485
C6: C5 2.485, C7 2.735, H16 2.046
C7: C6 2.735, C8 2.575, O11 2.571
C8: C7 2.575, C9 2.701, H17 2.032
C9: C8 2.701, C10 2.561, H18 2.031
C10: C9 2.561, O11 2.570, H19 2.028
O11: C7 2.571, C10 2.570

Double bonds: C4=C5, C5=C6
Triple bond: C1#C2
Aromatic bonds: C7:C8, C7:O11, C8:C9, C9:C10, C10:O11

SMILES: C#CCC=C=Cc1ccco1

---

20
C7H10O3
C -3.253 6.360 0.464
C -2.775 4.043 -0.407
C -0.318 2.683 -0.022
C -0.622 0.564 1.846
O -1.842 1.181 4.007
C 0.226 -1.818 1.619
C 1.614 -2.796 -0.560
O 2.269 -1.670 -2.443
O 2.119 -5.271 -0.213
C 3.483 -6.424 -2.236
H -1.822 7.435 1.454
H -5.063 7.257 0.168
H -4.240 3.021 -1.408
H 0.416 1.919 -1.779
H 1.081 3.997 0.742
H -2.597 2.827 3.791
H -0.133 -3.127 3.142
H 2.429 -6.280 -3.993
H 3.720 -8.384 -1.691
H 5.310 -5.516 -2.481

Bonds of each atom but hydrogen, with their lengths:
C1: C2 2.521, H11 2.045, H12 2.042
C2: C1 2.521, C3 2.835, H13 2.048
C3: C2 2.835, C4 2.841, H14 2.052, H15 2.066
C4: C3 2.841, O5 2.557, C6 2.539
O5: C4 2.557, H16 1.824
C6: C4 2.539, C7 2.762, H17 2.040
C7: C6 2.762, O8 2.290, O9 2.550
O8: C7 2.290
O9: C7 2.550, C10 2.699
C10: O9 2.699, H18 2.054, H19 2.048, H20 2.055

Double bonds: C1=C2, C4=C6, C7=O8

SMILES: C=CC/C(O)=C\C(=O)OC

---

21
C10H9FO
O -0.022 -3.908 -7.786
C 0.535 -3.345 -5.635
C -0.945 -4.170 -3.440
C -0.429 -3.581 -1.028
C 1.697 -1.980 -0.052
C 0.700 0.411 1.153
C -0.586 2.193 -0.308
C -1.515 4.401 0.755
C -1.154 4.799 3.315
F -2.050 6.930 4.361
C 0.094 3.079 4.829
C 1.018 0.878 3.721
H 2.204 -2.156 -5.272
H -2.572 -5.326 -3.888
H -1.707 -4.279 0.415
H 3.031 -1.507 -1.545
H 2.735 -3.056 1.367
H -0.870 1.844 -2.304
H -2.504 5.797 -0.356
H 0.333 3.462 6.819
H 2.008 -0.485 4.881

Bonds of each atom but hydrogen, with their lengths:
O1: C2 2.292
C2: O1 2.292, C3 2.773, H13 2.081
C3: C2 2.773, C4 2.536, H14 2.046
C4: C3 2.536, C5 2.835, H15 2.050
C5: C4 2.835, C6 2.857, H16 2.057, H17 2.061
C6: C5 2.857, C7 2.639, C12 2.629
C7: C6 2.639, C8 2.621, H18 2.046
C8: C7 2.621, C9 2.616, H19 2.040
C9: C8 2.616, F10 2.537, C11 2.609
F10: C9 2.537
C11: C9 2.609, C12 2.632, H20 2.041
C12: C6 2.629, C11 2.632, H21 2.045

Double bonds: O1=C2, C3=C4
Aromatic bonds: C6:C7, C6:C12, C7:C8, C8:C9, C9:C11, C11:C12

SMILES: O=C/C=C\Cc1ccc(F)cc1

---

31
C13H14O4
C -3.060 -0.443 7.858
C -1.315 -1.037 5.721
O -1.329 -2.871 4.409
O 0.397 0.906 5.410
C 2.241 0.499 3.653
O 4.013 -1.034 4.410
C 2.196 1.691 1.384
C 4.179 1.137 -0.394
O 5.959 -0.298 0.151
C 4.016 2.200 -3.027
C 2.784 0.263 -4.819
C 0.077 -0.270 -4.128
C -0.539 -2.280 -2.541
C -3.021 -2.670 -1.766
C -4.924 -1.057 -2.588
C -4.333 0.947 -4.185
C -1.848 1.336 -4.944
H -3.920 1.399 7.564
H -1.978 -0.361 9.605
H -4.495 -1.898 7.985
H 5.220 -1.120 2.936
H 0.624 2.884 0.893
H 2.919 3.942 -3.029
H 5.932 2.600 -3.663
H 3.888 -1.475 -4.764
H 2.886 1.005 -6.738
H 0.937 -3.530 -1.874
H -3.451 -4.214 -0.501
H -6.854 -1.359 -1.993
H -5.805 2.203 -4.841
H -1.396 2.901 -6.184

Bonds of each atom but hydrogen, with their lengths:
C1: C2 2.822, H18 2.054, H19 2.057, H20 2.048
C2: C1 2.822, O3 2.255, O4 2.608
O3: C2 2.255
O4: C2 2.608, C5 2.579
C5: O4 2.579, O6 2.462, C7 2.563
O6: C5 2.462, H21 1.907
C7: C5 2.563, C8 2.720, H22 2.034
C8: C7 2.720, O9 2.350, C10 2.844
O9: C8 2.350
C10: C8 2.844, C11 2.912, H23 2.059, H24 2.058
C11: C10 2.912, C12 2.844, H25 2.060, H26 2.060
C12: C11 2.844, C13 2.634, C17 2.636
C13: C12 2.634, C14 2.629, H27 2.046
C14: C13 2.629, C15 2.627, H28 2.042
C15: C14 2.627, C16 2.630, H29 2.042
C16: C15 2.630, C17 2.627, H30 2.043
C17: C12 2.636, C16 2.627, H31 2.047

Double bonds: C2=O3, C5=C7, C8=O9
Aromatic bonds: C12:C13, C12:C17, C13:C14, C14:C15, C15:C16, C16:C17

SMILES: CC(=O)O/C(O)=C/C(=O)CCc1ccccc1